## Reaction enthalpies from bond strengths, computed (isolated molecules, 298.15 K, bond dissociation enthalpies in kJ/mol, ±2 kJ/mol)

CSc1ccc(C(C)C)nn1 + ClCl -> CC(C)Cl + CSc1ccc(Cl)nn1: ΔH -87.3 kJ/mol
  broken: C-C in CSc1ccc(C(C)C)nn1 416.0, Cl-Cl in ClCl 242.0
  formed: C-Cl in CC(C)Cl 356.8, C-Cl in CSc1ccc(Cl)nn1 388.5